Deprotonation enthalpies of CN(C)c1ncc(C(=O)O)cn1 (calculated, isolated molecules, 298.15 K, from a machine-learned potential, ±2 kJ/mol)

{"ion_formed": "CN(C)c1ncc(C(=O)[O-])cn1", "atom": "O", "deprotonation_enthalpy_kj_per_mol": 1410.8}